**Conformers of CC[C@H]1CCC[C@H](OC)[C@](C)(/C=N\O)C[C@@H]1[C@@H](O)c1nn[nH]n1 (computed, gas phase, atoms numbered as in the SMILES, hydrogens last, machine-learned potential, ±0.1 kcal/mol)**

{"conformer": "1", "shape": "C1-C2-C3-C4 58°; C6-C7-O8-C9 79°; C7-C10-C12-N13 -179°; C12-N13-O14-H44 -180°; C15-C16-C17-O18 -59°; hydrogen bond O18-H···N20 2.22 Å", "energy_above_the_lowest_kcal_per_mol": 0.00}
{"conformer": "2", "shape": "C1-C2-C3-C4 59°; C6-C7-O8-C9 80°; C7-C10-C12-N13 -179°; C12-N13-O14-H44 179°; C15-C16-C17-O18 -58°", "energy_above_the_lowest_kcal_per_mol": 0.18}
{"conformer": "3", "shape": "C1-C2-C3-C4 -70°; C6-C7-O8-C9 87°; C7-C10-C12-N13 -88°; C12-N13-O14-H44 -179°; C15-C16-C17-O18 -63°; hydrogen bond O18-H···N20 2.27 Å", "energy_above_the_lowest_kcal_per_mol": 2.28}
{"conformer": "4", "shape": "C1-C2-C3-C4 58°; C6-C7-O8-C9 79°; C7-C10-C12-N13 -99°; C12-N13-O14-H44 -179°; C15-C16-C17-O18 -58°; hydrogen bond O18-H···N20 2.27 Å", "energy_above_the_lowest_kcal_per_mol": 2.33}
{"conformer": "5", "shape": "C1-C2-C3-C4 -62°; C6-C7-O8-C9 82°; C7-C10-C12-N13 179°; C12-N13-O14-H44 -179°; C15-C16-C17-O18 164°", "energy_above_the_lowest_kcal_per_mol": 6.25}